# Calculated binding of pairs of molecules (gas phase, best geometry found, against the relaxed molecules far apart, machine-learned potential, ±0.004 eV)

{"pair": "NCCC=O with c1ccncc1 (pyridine)", "energy_gained_on_contact_ev": 0.142, "closest_contact": "H···N 2.46 Å"}
{"pair": "COC/C=N/O with Cc1ccccc1 (toluene)", "energy_gained_on_contact_ev": 0.195, "closest_contact": "H···C 2.40 Å"}
{"pair": "C#C[C@@H](C)C#N with N (ammonia)", "energy_gained_on_contact_ev": 0.212, "closest_contact": "H···N 2.64 Å"}
{"pair": "COC=O (methyl formate) with ClC(Cl)Cl (chloroform)", "energy_gained_on_contact_ev": 0.228, "closest_contact": "O···H 2.17 Å"}
{"pair": "CNC (dimethylamine) with N#Cc1ccccc1 (benzonitrile)", "energy_gained_on_contact_ev": 0.244, "closest_contact": "N···H 2.41 Å"}
{"pair": "C#CCC(=C)O with O (water)", "energy_gained_on_contact_ev": 0.294, "closest_contact": "H···O 1.85 Å"}
{"pair": "C[C@@H](S)N=O with CNC (dimethylamine)", "energy_gained_on_contact_ev": 0.313, "closest_contact": "H···N 2.01 Å"}
{"pair": "OC(O)CBr with CC(N)=O (acetamide)", "energy_gained_on_contact_ev": 0.405, "closest_contact": "H···O 1.77 Å"}